Heats of reaction (computed, gas phase, 298.15 K, ±3 kJ/mol)

| reaction | reaction enthalpy (kJ/mol) | ΔG (kJ/mol) |
| --- | --- | --- |
| NC(=O)CC(N)CF + ClCl ⇌ NC(=O)C(Cl)C(N)CF + Cl | -112 | -109 |
| NC(=O)CC(N)CF + C ⇌ CCF + NCCC(N)=O | 22 | 13 |
| NC(=O)CC(N)CF + ClCl ⇌ NC(=O)CC(N)C(F)Cl + Cl | -131 | -128 |
| NC(=O)CC(N)CF + O ⇌ N + NC(CF)CC(=O)O | 7 | 6 |
| NC(=O)CC(N)CF + C ⇌ CC(N)=O + CC(N)CF | 18 | 2 |
| O=Cc1ccc(C2CC2)s1 + ClCl ⇌ O=Cc1ccc(C2(Cl)CC2)s1 + Cl | -114 | -111 |
| O=Cc1ccc(C2CC2)s1 + C#N ⇌ N#CC(O)c1ccc(C2CC2)s1 | -31 | 14 |
| O=Cc1ccc(C2CC2)s1 + ClCl ⇌ O=Cc1sc(C2CC2)cc1Cl + Cl | -115 | -113 |
| O=Cc1ccc(C2CC2)s1 + ClCl ⇌ O=Cc1cc(Cl)c(C2CC2)s1 + Cl | -118 | -116 |
| O=Cc1ccc(C2CC2)s1 + [H][H] ⇌ CC(C)c1ccc(C=O)s1 | -157 | -124 |
| O=Cc1ccc(C2CC2)s1 + O[N+](=O)[O-] ⇌ O=Cc1cc([N+](=O)[O-])c(C2CC2)s1 + O | -117 | -111 |
| O=Cc1ccc(C2CC2)s1 + NO ⇌ ON=Cc1ccc(C2CC2)s1 + O | -49 | -44 |
| O=Cc1ccc(C2CC2)s1 + OO ⇌ O=C(O)c1ccc(C2CC2)s1 + O | -360 | -355 |
| CSCC#CCC(=O)O + ClCl ⇌ CSCC#CC(Cl)C(=O)O + Cl | -92 | -89 |
| CSCC#CCC(=O)O + OO ⇌ CS(=O)CC#CCC(=O)O + O | -226 | -214 |
| CSCC#CCC(=O)O + [H][H] ⇌ CSCC=CCC(=O)O | -178 | -139 |
| CSCC#CCC(=O)O + C ⇌ C#CCC(=O)O + CCSC | 28 | 20 |
| CSCC#CCC(=O)O + C ⇌ C#CCSC + CCC(=O)O | 17 | 9 |
| CSCC#CCC(=O)O + CN ⇌ CNC(=O)CC#CCSC + O | -41 | -38 |
| CSCC#CCC(=O)O + ClCl ⇌ CSC(Cl)C#CCC(=O)O + Cl | -110 | -107 |
| CSCC#CCC(=O)O + CO ⇌ COC(=O)CC#CCSC + O | -21 | -15 |
| NCC1CC1C=O + OO ⇌ NCC1CC1C(=O)O + O | -371 | -365 |
| NCC1CC1C=O + C ⇌ C=O + CC1CC1CN | 55 | 51 |
| NCC1CC1C=O + C ⇌ CC1CC1C=O + CN | 20 | 12 |
| NCC1CC1C=O + ClCl ⇌ NCC1C(Cl)C1C=O + Cl | -114 | -112 |
| NCC1CC1C=O + [H][H] ⇌ NCC1CC1CO | -61 | -25 |
| NCC1CC1C=O + O ⇌ NCC1CC1C(O)O | -33 | 22 |
| NCC1CC1C=O + [H][H] ⇌ NCCCCC=O | -134 | -98 |
| NCC1CC1C=O + NO ⇌ NCC1CC1C=NO + O | -48 | -42 |
| CC(=O)c1ccc(O)nn1 + NO ⇌ CC(=NO)c1ccc(O)nn1 + O | -46 | -40 |
| CC(=O)c1ccc(O)nn1 + C ⇌ CC=O + Cc1ccc(O)nn1 | 41 | 31 |
| CC(=O)c1ccc(O)nn1 + ClCl ⇌ O=C(CCl)c1ccc(O)nn1 + Cl | -100 | -97 |
| CC(=O)c1ccc(O)nn1 + O[N+](=O)[O-] ⇌ CC(=O)c1nnc(O)cc1[N+](=O)[O-] + O | -78 | -72 |
| CC(=O)c1ccc(O)nn1 + [H][H] ⇌ CC(O)c1ccc(O)nn1 | -56 | -18 |
| CC(=O)c1ccc(O)nn1 + ClCl ⇌ CC(=O)c1cc(Cl)c(O)nn1 + Cl | -110 | -108 |
| CC(=O)c1ccc(O)nn1 + CN ⇌ CN=C(C)c1ccc(O)nn1 + O | -7 | -3 |
| CC(=O)c1ccc(O)nn1 + O[N+](=O)[O-] ⇌ CC(=O)c1cc([N+](=O)[O-])c(O)nn1 + O | -93 | -86 |
| C=CCOc1ccc(O)c(F)c1 + C ⇌ C=C + CCOc1ccc(O)c(F)c1 | 13 | 9 |
| C=CCOc1ccc(O)c(F)c1 + ClCl ⇌ C=CCOc1cc(F)c(O)cc1Cl + Cl | -112 | -108 |
| C=CCOc1ccc(O)c(F)c1 + Br ⇌ CC(Br)COc1ccc(O)c(F)c1 | -85 | -39 |
| C=CCOc1ccc(O)c(F)c1 + Cl ⇌ CC(Cl)COc1ccc(O)c(F)c1 | -77 | -31 |
| C=CCOc1ccc(O)c(F)c1 + BrBr ⇌ Oc1ccc(OCC(Br)CBr)cc1F | -124 | -74 |
| C=CCOc1ccc(O)c(F)c1 + Br ⇌ Oc1ccc(OCCCBr)cc1F | -79 | -32 |
| C=CCOc1ccc(O)c(F)c1 + [H][H] ⇌ CCCOc1ccc(O)c(F)c1 | -133 | -97 |
| C=CCOc1ccc(O)c(F)c1 + C=CC=C ⇌ Oc1ccc(OCC2CC=CCC2)cc1F | -173 | -110 |
| CSc1cncc2c1C(NC(C)=O)C2 + ClCl ⇌ CSc1cnc(Cl)c2c1C(NC(C)=O)C2 + Cl | -132 | -128 |
| CSc1cncc2c1C(NC(C)=O)C2 + O[N+](=O)[O-] ⇌ CSc1c([N+](=O)[O-])ncc2c1C(NC(C)=O)C2 + O | -107 | -100 |
| CSc1cncc2c1C(NC(C)=O)C2 + C ⇌ CC + CSc1cncc2c1C(NC=O)C2 | 37 | 37 |
| CSc1cncc2c1C(NC(C)=O)C2 + OO ⇌ CC(=O)NC1Cc2cncc(S(C)=O)c21 + O | -218 | -209 |
| CSc1cncc2c1C(NC(C)=O)C2 + ClCl ⇌ CSc1c(Cl)ncc2c1C(NC(C)=O)C2 + Cl | -120 | -116 |
| CSc1cncc2c1C(NC(C)=O)C2 + ClCl ⇌ CSc1cncc2c1C(NC(C)=O)C2Cl + Cl | -125 | -122 |
| CSc1cncc2c1C(NC(C)=O)C2 + ClCl ⇌ CC(=O)NC1Cc2cncc(SCCl)c21 + Cl | -115 | -111 |
| CSc1cncc2c1C(NC(C)=O)C2 + O ⇌ CC(=O)O + CSc1cncc2c1C(N)C2 | 19 | 15 |
| CS(=O)C1CCC1=O + O ⇌ CS(=O)C1CCC1(O)O | -32 | 18 |
| CS(=O)C1CCC1=O + ClCl ⇌ CS(=O)C1CC(Cl)C1=O + Cl | -115 | -113 |
| CS(=O)C1CCC1=O + NO ⇌ CS(=O)C1CCC1=NO + O | -35 | -29 |
| CS(=O)C1CCC1=O + ClCl ⇌ O=C1CCC1S(=O)CCl + Cl | -105 | -103 |
| CS(=O)C1CCC1=O + CN ⇌ CN=C1CCC1S(C)=O + O | -9 | -4 |
| CS(=O)C1CCC1=O + CO ⇌ COC1(O)CCC1S(C)=O | -44 | 13 |
| CS(=O)C1CCC1=O + C#N ⇌ CS(=O)C1CCC1(O)C#N | -53 | -2 |
| CS(=O)C1CCC1=O + [H][H] ⇌ CS(=O)C1CCC1O | -62 | -26 |